**Bond lengths and angles (computed, gas phase, atoms numbered as in the SMILES, hydrogens last)**

**CC(C)(C)CC=N**

bond    length (Å)
C1-C2   1.526
C2-C3   1.526
C2-C4   1.527
C2-C5   1.541
C5-C6   1.494
C6=N7   1.274
C1-H8   1.090
C1-H9   1.090
C1-H10  1.091
C3-H11  1.091
C3-H12  1.091
C3-H13  1.091
C4-H14  1.091
C4-H15  1.090
C4-H16  1.091
C5-H17  1.095
C5-H18  1.091
C6-H19  1.093
N7-H20  1.018

angle     value (degrees)
C1-C2-C3  109.3
C1-C2-C4  109.7
C1-C2-C5  110.0
C3-C2-C4  109.1
C3-C2-C5  107.8
C4-C2-C5  110.9
C2-C5-C6  114.5
C5-C6-N7  121.2

**NCCC(O)=C=O**

bond    length (Å)
N1-C2   1.471
C2-C3   1.526
C3-C4   1.497
C4-O5   1.384
C4=C6   1.321
C6=O7   1.170
N1-H8   1.013
N1-H9   1.011
C2-H10  1.095
C2-H11  1.089
C3-H12  1.095
C3-H13  1.091
O5-H14  0.972

angle     value (degrees)
N1-C2-C3  110.1
C2-C3-C4  112.2
C3-C4-O5  119.2
C3-C4-C6  121.6
O5-C4-C6  119.2
C4-C6-O7  176.5

**CS(=O)(=O)c1cc(C(N)=O)cnc1N**

bond     length (Å)
C1-S2    1.764
S2=O3    1.439
S2=O4    1.432
S2-C5    1.755
C5:C6    1.385
C6:C7    1.389
C7-C8    1.489
C8-N9    1.365
C8=O10   1.216
C7:C11   1.397
C11:N12  1.327
N12:C13  1.341
C13-N14  1.360
C13:C5   1.412
C1-H15   1.088
C1-H16   1.086
C1-H17   1.088
C6-H18   1.082
N9-H19   1.005
N9-H20   1.002
C11-H21  1.082
N14-H22  1.008
N14-H23  1.005

angle      value (degrees)
C1-S2-O3   107.4
C1-S2-O4   108.5
C1-S2-C5   103.5
O3-S2-O4   120.0
O3-S2-C5   108.3
O4-S2-C5   108.0
S2-C5-C6   118.7
S2-C5-C13  122.0
C6-C5-C13  119.4
C5-C6-C7   119.3
C6-C7-C8   124.6
C6-C7-C11  117.2
C8-C7-C11  118.3
C7-C8-N9   116.2

**CN[C@@H]1CNC[C@@](OC)(C(C)(C)C)[C@@H]1CCO**

bond     length (Å)
C1-N2    1.456
N2-C3    1.461
C3-C4    1.526
C4-N5    1.452
N5-C6    1.452
C6-C7    1.538
C7-O8    1.433
O8-C9    1.412
C7-C10   1.582
C10-C11  1.536
C10-C12  1.541
C10-C13  1.532
C7-C14   1.558
C14-C15  1.543
C15-C16  1.531
C16-O17  1.411
C14-C3   1.547
C1-H18   1.094
C1-H19   1.090
C1-H20   1.088
N2-H21   1.012
C3-H22   1.095
C4-H23   1.102
C4-H24   1.089
N5-H25   1.010
C6-H26   1.101
C6-H27   1.087
C9-H28   1.091
C9-H29   1.091
C9-H30   1.088
C11-H31  1.087
C11-H32  1.091
C11-H33  1.091
C12-H34  1.090
C12-H35  1.087
C12-H36  1.091
C13-H37  1.089
C13-H38  1.085
C13-H39  1.091
C14-H40  1.095
C15-H41  1.089
C15-H42  1.095
C16-H43  1.091
C16-H44  1.091
O17-H45  0.979

angle       value (degrees)
C1-N2-C3    114.1
N2-C3-C4    112.9
N2-C3-C14   113.3
C4-C3-C14   109.1
C3-C4-N5    107.7
C4-N5-C6    110.5
N5-C6-C7    112.1
C6-C7-O8    111.2
C6-C7-C10   108.5
C6-C7-C14   107.6
O8-C7-C10   111.5
O8-C7-C14   104.2
C10-C7-C14  113.8
C7-O8-C9    119.9

**CN([C@@H](Cl)/C=N/O)[C@H]1N[C@@H](C(=O)O)[C@@H](CN)S1**

bond     length (Å)
C1-N2    1.459
N2-C3    1.415
C3-Cl4   1.835
C3-C5    1.498
C5=N6    1.270
N6-O7    1.397
N2-C8    1.437
C8-N9    1.451
N9-C10   1.458
C10-C11  1.519
C11=O12  1.200
C11-O13  1.339
C10-C14  1.545
C14-C15  1.525
C15-N16  1.462
C14-S17  1.826
S17-C8   1.861
C1-H18   1.088
C1-H19   1.087
C1-H20   1.092
C3-H21   1.088
C5-H22   1.087
O7-H23   0.960
C8-H24   1.090
N9-H25   1.021
C10-H26  1.095
O13-H27  0.970
C14-H28  1.088
C15-H29  1.088
C15-H30  1.094
N16-H31  1.012
N16-H32  1.010

angle       value (degrees)
C1-N2-C3    115.6
C1-N2-C8    113.0
C3-N2-C8    118.7
N2-C3-Cl4   114.5
N2-C3-C5    110.2
Cl4-C3-C5   110.4
C3-C5-N6    122.7
C5-N6-O7    110.3
N2-C8-N9    116.7
N2-C8-S17   112.0
N9-C8-S17   106.4
C8-N9-C10   105.4
N9-C10-C11  111.5
N9-C10-C14  109.7